Computed geometry (isolated molecules, Å, at the energy minimum)

21
C7H13N
H 2.39 -0.09 -2.39
H -2.73 0.95 -0.26
H 0.94 1.64 -1.35
C 1.31 0.85 -0.70
C -0.56 -0.69 0.26
H -3.95 -0.09 0.48
H 2.12 -1.18 -0.94
N 0.67 -0.81 1.07
C 2.78 0.86 -0.42
H 3.09 0.52 0.56
H -2.18 -1.68 1.22
C 2.19 -0.18 -1.33
H 0.42 -0.73 2.05
H 3.39 1.64 -0.85
H -3.05 -0.65 -0.92
C -2.97 -0.08 0.01
C -1.90 -0.67 0.92
H -0.50 -1.26 -0.66
H 0.02 1.27 1.01
H -1.83 -0.07 1.84
C 0.37 0.46 0.38

Structure: CC[C@@H]1N[C@H]1C1CC1